Distorted molecules, calculated positions (Å) and forces (eV/Å, ±0.009). Atoms in the order of the SMILES, hydrogens last

C=C(C)[C@@H]1CC[C@@H](C(=O)OC)C1

Energy above the relaxed shape: 1.01 eV

atom x y z Fx Fy Fz
C1 -0.53 -2.91 -2.06 -0.14 -0.28 -0.35
C2 -0.97 -1.71 -1.66 -0.48 -1.71 0.24
C3 -2.35 -1.23 -2.02 0.11 0.17 0.14
C4 -0.17 -0.95 -0.72 0.31 7.00 -3.96
C5 1.24 -1.21 -0.42 0.73 -1.54 0.95
C6 1.67 -0.17 0.61 -0.17 0.12 -0.09
C7 0.35 0.26 1.31 0.06 -0.01 -0.12
C8 0.24 1.76 1.29 -0.01 0.03 -0.04
O9 -0.44 2.41 0.53 -0.03 0.00 0.02
O10 1.05 2.32 2.20 0.01 -0.02 0.01
C11 1.06 3.75 2.19 0.00 -0.02 -0.01
C12 -0.78 -0.41 0.52 -0.38 -1.01 1.37
H13 -1.15 -3.56 -2.66 0.09 0.03 -0.21
H14 0.46 -3.26 -1.81 -0.05 -0.04 0.10
H15 -2.29 -0.26 -2.52 0.02 0.02 0.00
H16 -2.85 -1.93 -2.68 0.06 -0.02 0.00
H17 -2.96 -1.09 -1.13 0.00 -0.01 -0.01
H18 -0.06 0.17 -1.40 -0.27 -2.41 1.37
H19 1.18 -2.20 0.04 0.75 -0.31 0.30
H20 1.94 -1.29 -1.26 -0.31 0.03 -0.10
H21 2.12 0.69 0.10 -0.03 -0.03 -0.01
H22 2.40 -0.54 1.32 -0.02 -0.03 -0.03
H23 0.36 -0.05 2.35 -0.01 -0.01 -0.01
H24 0.07 4.14 2.40 -0.01 0.00 0.00
H25 1.76 4.05 2.96 0.00 0.00 0.01
H26 1.38 4.12 1.22 0.00 0.01 -0.01
H27 -1.65 0.24 0.43 0.09 -0.10 -0.32
H28 -1.08 -1.34 1.02 -0.32 0.14 0.75

C=CC(=S)Cc1ccncc1

Energy above the relaxed shape: 8.68 eV

atom x y z Fx Fy Fz
C1 -1.55 -1.21 1.64 5.54 -8.18 5.34
C2 -0.23 -1.13 2.09 -2.68 -2.07 2.99
C3 0.47 0.12 2.06 6.68 -2.85 0.86
S4 2.14 0.00 2.77 -3.06 0.61 -0.56
C5 0.40 1.04 0.97 -6.34 6.05 3.54
C6 0.10 0.72 -0.35 2.64 -3.77 -5.71
C7 -0.97 0.78 -1.18 8.96 -5.02 -2.85
C8 -0.59 0.44 -2.68 -19.17 7.22 9.41
N9 0.36 0.14 -3.14 17.97 -7.05 -6.56
C10 1.46 -0.31 -2.22 0.99 0.19 -5.99
C11 1.28 0.05 -1.01 1.98 0.09 8.57
H12 -2.02 -0.58 1.16 -4.11 6.26 -4.62
H13 -2.08 -2.19 1.82 0.60 1.34 -0.24
H14 0.14 -2.04 2.96 -0.86 3.05 -3.13
H15 0.77 2.12 1.15 0.29 -2.08 -0.27
H16 -0.84 1.32 1.13 2.08 0.24 0.58
H17 -1.63 1.38 -0.93 -7.44 5.10 1.84
H18 -1.50 0.75 -3.22 0.48 -0.29 -0.70
H19 2.45 -0.67 -2.70 -2.32 0.52 0.97
H20 2.15 -0.22 -0.02 -2.22 0.67 -3.47